Electron affinities of radicals, computed (isolated molecules, 298.15 K, ±0.4 kcal/mol)

| radical | anion | electron affinity (kcal/mol) |
| --- | --- | --- |
| NCC([O])=NO | NCC([O-])=NO | 50.9 |
| [NH]CCC=NO | [NH-]CCC=NO | 23.7 |
| NCCC=N[O] | NCCC=N[O-] | 39.3 |